Calculated positions (Å) and forces (eV/Å, ±0.009), one bond to hydrogen stretched or pressed. Atoms in the order of the SMILES, hydrogens last

molecule                      bond     relaxed length (Å)  length (Å)  force on H, away from its neighbour (eV/Å)  energy above the relaxed shape (eV)
C=CC[C@H]1C[C@@H]1/C=C\C1CC1  C11–H27  1.079               1.188       -2.790                                      0.168
COCC[C@H](C(=O)O)c1ccc(C)cc1  C13–H27  1.089               0.959       6.402                                       0.368
C[C@H](O)[C@H](O)CS(C)(=O)=O  C4–H16   1.095               1.424       -4.210                                      0.945
[SiH3][C@H]1COCO1             C3–H11   1.089               1.307       -3.883                                      0.522

# C=CC[C@H]1C[C@@H]1/C=C\C1CC1

atom  x (Å)   y (Å)   z (Å)   Fx (eV/Å)  Fy (eV/Å)  Fz (eV/Å)
C1    -2.137  -0.235  1.296   0.036      0.035      -0.016
C2    -1.789  -1.378  1.886   0.001      -0.019     0.012
C3    -0.387  -1.790  2.235   0.000      0.015      -0.047
C4    0.652   -0.735  1.975   -0.013     0.008      0.021
C5    2.040   -1.122  1.570   -0.014     -0.018     -0.011
C6    1.110   -0.500  0.555   0.014      0.001      0.004
C7    1.346   0.883   0.105   -0.008     -0.005     0.004
C8    0.861   1.445   -1.009  -0.008     -0.003     -0.005
C9    0.006   0.793   -2.015  -0.072     -0.058     0.005
C10   0.129   1.215   -3.459  -0.078     -0.063     -0.036
C11   -1.084  1.606   -2.673  -2.198     -1.242     -0.523
H12   -3.172  -0.020  1.077   -0.003     -0.002     0.002
H13   -1.402  0.508   1.013   -0.027     -0.019     0.007
H14   -2.565  -2.092  2.141   0.000      -0.004     0.003
H15   -0.355  -2.093  3.284   0.003      -0.009     0.030
H16   -0.132  -2.689  1.663   -0.003     0.002      0.002
H17   0.564   0.158   2.581   -0.001     0.000      -0.007
H18   2.259   -2.175  1.468   0.003      0.000      -0.002
H19   2.862   -0.516  1.920   0.010      0.014      0.007
H20   0.686   -1.179  -0.171  0.000      -0.003     -0.003
H21   1.950   1.497   0.765   0.000      -0.001     0.001
H22   1.104   2.483   -1.206  0.003      0.015      -0.001
H23   -0.232  -0.247  -1.846  0.016      0.018      -0.006
H24   0.853   1.984   -3.681  0.011      0.030      -0.011
H25   0.024   0.453   -4.217  0.013      0.020      0.024
H26   -1.177  2.638   -2.368  -0.082     -0.030     -0.015
H27   -2.110  1.057   -2.911  2.395      1.317      0.561

# COCC[C@H](C(=O)O)c1ccc(C)cc1

atom  x (Å)   y (Å)   z (Å)   Fx (eV/Å)  Fy (eV/Å)  Fz (eV/Å)
C1    0.693   -1.536  3.304   0.009      -0.013     -0.030
O2    -0.472  -1.289  2.552   -0.009     -0.001     0.014
C3    -0.450  -1.992  1.326   0.009      -0.011     0.003
C4    -1.666  -1.601  0.520   -0.019     0.007      0.010
C5    -1.737  -0.090  0.285   0.011      -0.010     -0.001
C6    -2.934  0.250   -0.567  -0.006     0.019      0.004
O7    -3.441  -0.472  -1.387  -0.005     -0.013     -0.013
O8    -3.378  1.502   -0.335  -0.023     0.008      -0.021
C9    -0.486  0.441   -0.386  0.002      -0.004     -0.031
C10   0.420   1.217   0.329   -0.017     -0.003     0.057
C11   1.594   1.665   -0.266  0.004      0.005      -0.024
C12   1.891   1.354   -1.591  -0.022     0.091      0.072
C13   3.141   1.865   -2.249  -2.445     4.265      3.601
C14   0.979   0.574   -2.303  0.026      -0.005     -0.018
C15   -0.192  0.121   -1.712  -0.028     -0.020     0.012
H16   0.608   -0.981  4.234   -0.010     0.013      0.012
H17   0.799   -2.601  3.530   -0.003     0.006      0.002
H18   1.584   -1.203  2.763   -0.001     -0.005     0.009
H19   -0.451  -3.072  1.514   0.001      0.003      -0.002
H20   0.467   -1.746  0.778   0.011      0.005      -0.008
H21   -1.640  -2.115  -0.441  0.002      -0.004     -0.003
H22   -2.570  -1.926  1.037   0.008      0.004      0.001
H23   -1.850  0.421   1.240   -0.001     -0.002     0.004
H24   -4.104  1.649   -0.955  0.024      -0.005     0.025
H25   0.209   1.462   1.362   -0.001     -0.003     -0.010
H26   2.289   2.266   0.307   -0.010     -0.005     -0.006
H27   3.532   1.196   -2.814  2.589      -4.483     -3.767
H28   3.881   2.162   -1.508  -0.059     0.067      0.036
H29   2.924   2.735   -2.870  -0.041     0.082      0.064
H30   1.190   0.317   -3.334  -0.008     0.005      0.002
H31   -0.887  -0.482  -2.284  0.010      0.009      0.007

# C[C@H](O)[C@H](O)CS(C)(=O)=O

atom  x (Å)   y (Å)   z (Å)   Fx (eV/Å)  Fy (eV/Å)  Fz (eV/Å)
C1    1.129   1.821   1.693   -0.020     0.013      -0.013
C2    0.111   0.737   1.957   -0.221     0.358      -0.018
O3    0.795   -0.386  2.484   -0.040     -0.062     -0.085
C4    -0.698  0.325   0.732   -1.905     2.366      -0.987
O5    -1.600  -0.660  1.203   0.202      0.460      -0.214
C6    0.195   -0.239  -0.373  -0.184     0.257      -0.097
S7    -0.753  -0.471  -1.855  -0.032     0.129      -0.056
C8    0.286   -1.460  -2.880  0.017      0.020      0.009
O9    -0.934  0.803   -2.485  0.020      -0.085     -0.006
O10   -1.913  -1.259  -1.516  -0.018     -0.030     0.028
H11   1.936   1.448   1.064   0.017      0.001      -0.008
H12   1.566   2.149   2.632   0.011      -0.008     0.019
H13   0.664   2.677   1.206   0.006      -0.033     0.011
H14   -0.625  1.097   2.685   0.034      -0.017     -0.016
H15   0.128   -1.067  2.621   0.024      0.014      0.022
H16   -1.398  1.464   0.242   2.150      -3.342     1.393
H17   -2.067  -1.024  0.441   0.005      -0.014     -0.037
H18   0.606   -1.200  -0.064  -0.031     -0.005     0.039
H19   0.999   0.448   -0.633  -0.025     -0.005     0.025
H20   0.446   -2.422  -2.402  0.006      -0.014     -0.002
H21   -0.254  -1.583  -3.816  -0.002     -0.004     0.001
H22   1.222   -0.935  -3.051  -0.013     0.000      -0.004

# [SiH3][C@H]1COCO1

atom  x (Å)   y (Å)   z (Å)   Fx (eV/Å)  Fy (eV/Å)  Fz (eV/Å)
Si1   -1.267  1.492   0.649   -0.031     0.018      -0.041
C2    -0.362  -0.118  0.290   -0.115     -0.154     -0.031
C3    -0.066  -0.405  -1.182  -2.132     -2.106     -1.399
O4    1.185   -1.091  -1.153  -0.234     0.119      -0.098
C5    1.636   -1.089  0.185   -0.052     -0.029     0.055
O6    0.955   -0.056  0.847   0.012      0.023      -0.031
H7    -2.622  1.395   0.068   0.014      0.008      0.011
H8    -0.534  2.601   0.012   0.003      -0.003     0.004
H9    -1.367  1.707   2.102   0.003      -0.009     0.011
H10   -0.894  -0.975  0.723   0.005      0.019      0.008
H11   -0.977  -1.159  -1.738  2.664      2.294      1.650
H12   0.055   0.510   -1.766  -0.142     -0.176     -0.117
H13   2.702   -0.885  0.214   0.006      -0.001     -0.019
H14   1.402   -2.053  0.653   -0.001     -0.002     -0.005